**Bonds broken and formed (computed, isolated molecules, 298.15 K, bond dissociation enthalpies in kJ/mol, from a machine-learned potential, ±1.9 kJ/mol)**

BrC1=CCC1 + ammonia, N → NC1=CCC1 + hydrogen bromide, Br: ΔH -8 kJ/mol
  broken: C-Br in BrC1=CCC1 351, N-H in ammonia, N 449
  formed: C-N in NC1=CCC1 443, Br-H in hydrogen bromide, Br 365

CC(CF)C[N+](=O)[O-] + chlorine, ClCl → FCCl + CC(Cl)C[N+](=O)[O-]: ΔH -82 kJ/mol
  broken: C-C in CC(CF)C[N+](=O)[O-] 378, Cl-Cl in chlorine, ClCl 242
  formed: C-Cl in FCCl 355, C-Cl in CC(Cl)C[N+](=O)[O-] 347